**Isomers of C7H9NO (calculated, gas phase, 298.15 K, from a machine-learned potential, ±0.008 eV)**

isomer: ΔH relative to the lowest isomer listed (eV)
C#CC[C@@H](C=O)/C=C/N: 0.087
C#CC[C@@H](C=O)/C=C\N: 0.000